Calculated enthalpies of homolysis (isolated molecules, 298.15 K, from a machine-learned potential, ±2 kJ/mol)

NC=C=Cc1ccc([N+](=O)[O-])cc1

bond  radicals formed                                         enthalpy of homolysis (kJ/mol)
C-N   amino radical ([NH2]) + [CH]=C=Cc1ccc([N+](=O)[O-])cc1  301
C-C   [CH]=C=CN + O=[N+]([O-])c1cc[c]cc1                      387
N-H   [NH]C=C=Cc1ccc([N+](=O)[O-])cc1 + hydrogen atom ([H])   375
C-H   N[C]=C=Cc1ccc([N+](=O)[O-])cc1 + hydrogen atom ([H])    346
C-H   NC=C=[C]c1ccc([N+](=O)[O-])cc1 + hydrogen atom ([H])    342
C-H   NC=C=Cc1[c]cc([N+](=O)[O-])cc1 + hydrogen atom ([H])    476
C-H   NC=C=Cc1c[c]c([N+](=O)[O-])cc1 + hydrogen atom ([H])    483
C-N   NC=C=Cc1cc[c]cc1 + O=[N+][O-]                           312

CC(=O)c1cccc(C=CCCl)c1

bond  radicals formed                                   enthalpy of homolysis (kJ/mol)
C-C   methyl radical ([CH3]) + O=[C]c1cccc(C=CCCl)c1    356
C-C   acetyl radical (C[C]=O) + ClCC=Cc1c[c]ccc1        410
C-C   CC(=O)c1c[c]ccc1 + [CH]=CCCl                      491
C-C   [CH]=Cc1cccc(C(C)=O)c1 + [CH2]Cl                  420
C-Cl  [CH2]C=Cc1cccc(C(C)=O)c1 + chlorine atom ([Cl])   273
C-H   [CH2]C(=O)c1cccc(C=CCCl)c1 + hydrogen atom ([H])  404
C-H   CC(=O)c1[c]ccc(C=CCCl)c1 + hydrogen atom ([H])    470
C-H   CC(=O)c1c[c]cc(C=CCCl)c1 + hydrogen atom ([H])    472
C-H   CC(=O)c1cc[c]c(C=CCCl)c1 + hydrogen atom ([H])    470
C-H   CC(=O)c1cccc([C]=CCCl)c1 + hydrogen atom ([H])    438
C-H   CC(=O)c1cccc(C=[C]CCl)c1 + hydrogen atom ([H])    454
C-H   CC(=O)c1cccc(C=C[CH]Cl)c1 + hydrogen atom ([H])   338
C-H   CC(=O)c1[c]c(C=CCCl)ccc1 + hydrogen atom ([H])    466

C=CC(=O)OC[N+](=O)[O-]

bond  radicals formed                                  enthalpy of homolysis (kJ/mol)
C-C   vinyl radical ([CH]=C) + O=[C]OC[N+](=O)[O-]     453
C-O   C=C[C]=O + [O]C[N+](=O)[O-]                      412
C-O   C=CC([O])=O + [CH2][N+](=O)[O-]                  367
C-H   [CH]=CC(=O)OC[N+](=O)[O-] + hydrogen atom ([H])  472
C-H   C=[C]C(=O)OC[N+](=O)[O-] + hydrogen atom ([H])   471
C-H   C=CC(=O)O[CH][N+](=O)[O-] + hydrogen atom ([H])  408
C-N   [CH2]OC(=O)C=C + O=[N+][O-]                      243